# Calculated geometry and vibrations (gas phase, Å, at the energy minimum)

## C(=N\[C@@H]1Oc2cnnnc2O1)/c1cccc(NC2CCCC2)c1, C16H17N5O2

40
C16H17N5O2
H -3.19 2.43 -0.64
C -1.20 0.57 4.73
H 1.30 -3.12 -3.50
C -2.08 1.62 4.48
C 3.73 -1.18 -2.19
C -0.56 -0.01 -2.16
C -1.30 1.74 1.09
C -0.45 0.41 -0.83
H 0.35 0.07 -0.19
H -1.72 0.14 -3.96
C -1.63 0.46 -2.93
H 4.32 -1.85 -1.56
H 2.61 -0.75 -0.36
C -2.46 1.75 -1.07
H 2.85 -1.28 -4.17
C 1.99 -2.68 -2.77
C -2.57 1.32 -2.39
O -0.05 0.75 4.05
H 3.91 -2.65 -3.82
C 3.19 -1.96 -3.39
N -3.65 0.76 5.85
H 4.38 -0.36 -2.49
H -3.39 1.67 -3.01
H 2.33 -3.48 -2.12
H 0.53 2.58 3.30
H -1.07 -1.26 5.89
C 2.48 -0.70 -1.44
N -2.87 -0.25 6.13
H -2.09 2.39 1.45
O -1.50 2.50 3.64
H -0.00 -1.39 -3.51
C -0.29 1.88 3.17
H 0.78 -2.05 -1.06
H 2.24 0.33 -1.69
N -0.33 1.40 1.84
N -3.26 1.75 5.00
C 1.31 -1.61 -1.91
N 0.37 -0.86 -2.74
C -1.40 1.29 -0.30
C -1.63 -0.39 5.59

Frequencies (harmonic, cm-1): 13, 21, 32, 48, 58, 74, 96, 114, 151, 164, 214, 220, 250, 288, 302, 317, 333, 368, 398, 427, 445, 465, 512, 528, 555, 568, 593, 614, 626, 635, 651, 680, 696, 700, 771, 789, 798, 814, 822, 825, 865, 885, 891, 898, 910, 917, 922, 926, 931, 956, 971, 986, 1005, 1013, 1016, 1032, 1049, 1061, 1068, 1095, 1100, 1112, 1125, 1184, 1200, 1204, 1214, 1227, 1243, 1256, 1260, 1286, 1314, 1321, 1323, 1336, 1351, 1354, 1361, 1363, 1368, 1377, 1391, 1415, 1463, 1487, 1492, 1494, 1497, 1510, 1518, 1545, 1627, 1636, 1654, 1656, 1696, 3004, 3046, 3047, 3052, 3063, 3089, 3091, 3101, 3110, 3120, 3133, 3170, 3185, 3204, 3224, 3230, 3595
Zero-point energy: 842.2 kJ/mol
Entropy at 298.15 K (vibrations below 60 cm^-1 counted as 60): 594.0 J/(mol K)
Rotational constants (GHz): 0.469, 0.112, 0.099

## O=C(Nc1ccns1)c1cccs1, C8H6N2OS2

19
C8H6N2OS2
C -1.12 1.13 -0.36
H 3.67 -3.75 1.19
N 0.39 -0.68 0.21
S -2.55 0.20 -0.09
S 3.14 -0.48 0.18
C -2.83 2.62 -0.84
H -0.43 -1.24 0.38
C 0.25 0.62 -0.19
C 3.23 -2.81 0.90
H -0.67 3.13 -0.96
O 1.23 1.32 -0.39
C 1.84 -2.57 0.81
C -1.43 2.40 -0.75
H 1.07 -3.29 1.02
N 4.03 -1.81 0.60
C 1.63 -1.27 0.41
H -4.62 1.39 -0.49
C -3.55 1.51 -0.51
H -3.28 3.56 -1.13

Frequencies (harmonic, cm-1): 12, 50, 87, 100, 171, 180, 301, 306, 349, 419, 429, 485, 537, 568, 593, 610, 664, 720, 721, 745, 765, 774, 790, 844, 865, 877, 886, 918, 939, 1055, 1066, 1096, 1118, 1219, 1261, 1269, 1307, 1332, 1390, 1460, 1476, 1516, 1574, 1599, 1724, 3200, 3225, 3225, 3239, 3256, 3622
Zero-point energy: 340.5 kJ/mol
Entropy at 298.15 K (vibrations below 60 cm^-1 counted as 60): 444.7 J/(mol K)
Rotational constants (GHz): 2.171, 0.309, 0.270

## C=C[C@@]1(/C=C/c2cnc(NCSC)o2)CC[C@@H]2CCCC[C@@H]2N1, C18H27N3OS

50
C18H27N3OS
C 2.75 2.72 1.42
C 3.61 1.69 -1.03
H 5.50 2.68 -0.63
H -4.21 -5.51 1.20
N -4.18 -3.07 0.25
H 2.94 3.70 -1.26
H -5.02 -1.12 -0.17
C -1.69 3.31 -1.56
H 2.39 3.33 2.24
C 2.48 2.72 -1.11
H 4.13 4.16 0.61
C -2.84 -1.29 -0.09
H 2.79 1.69 1.78
C -1.15 2.63 -0.56
H -1.93 -7.49 3.61
C -3.31 -5.76 0.64
C 4.71 2.18 -0.07
C -0.18 1.47 -0.64
N 0.89 1.58 0.36
H 4.82 3.16 1.86
C 4.15 3.14 1.00
C -0.88 0.17 -0.35
H -1.86 -5.78 3.15
C -2.43 -6.69 3.06
O -2.05 -2.41 0.16
H 1.18 3.69 0.29
H -3.43 -6.55 3.47
C 0.53 1.36 -2.00
H -0.22 1.29 -2.80
H 0.92 3.43 -2.38
S -2.52 -7.22 1.34
N -2.41 -4.62 0.68
H 5.17 1.32 0.42
H -0.21 -0.66 -0.14
C -4.12 -1.71 -0.03
H -2.88 0.79 -0.56
C -2.93 -3.40 0.35
H -3.60 -6.03 -0.37
C -2.20 -0.03 -0.35
H -1.46 3.09 -2.60
H -1.48 -4.79 0.35
H -2.39 4.11 -1.37
H 3.19 0.74 -0.68
H 1.07 0.41 -2.00
C 1.76 2.76 0.25
H 2.04 2.34 -3.18
H 4.03 1.51 -2.02
C 1.49 2.51 -2.25
H 0.48 1.55 1.29
H -1.43 2.89 0.46

Frequencies (harmonic, cm-1): 16, 23, 33, 39, 51, 60, 84, 101, 111, 126, 140, 152, 158, 176, 208, 229, 235, 252, 255, 296, 320, 328, 342, 348, 380, 386, 412, 446, 468, 493, 503, 551, 558, 561, 566, 648, 658, 708, 727, 729, 744, 760, 767, 786, 808, 819, 832, 835, 856, 869, 882, 900, 916, 930, 941, 955, 977, 980, 982, 994, 1004, 1008, 1020, 1024, 1027, 1046, 1071, 1089, 1103, 1107, 1119, 1134, 1147, 1161, 1170, 1193, 1212, 1216, 1234, 1241, 1250, 1270, 1279, 1287, 1294, 1308, 1313, 1320, 1325, 1332, 1334, 1353, 1353, 1366, 1370, 1373, 1375, 1381, 1389, 1395, 1423, 1452, 1474, 1484, 1489, 1492, 1494, 1495, 1497, 1497, 1506, 1516, 1524, 1613, 1655, 1685, 1710, 2947, 3017, 3026, 3032, 3035, 3039, 3040, 3044, 3046, 3051, 3068, 3076, 3079, 3083, 3092, 3096, 3118, 3123, 3142, 3150, 3154, 3162, 3181, 3235, 3269, 3493, 3602
Zero-point energy: 1135.3 kJ/mol
Entropy at 298.15 K (vibrations below 60 cm^-1 counted as 60): 670.6 J/(mol K)
Rotational constants (GHz): 0.416, 0.082, 0.073

## C=C[C@@]1(/C=C\c2cnc(NCSC)o2)CC[C@@H]2CCCC[C@@H]2N1, C18H27N3OS

50
C18H27N3OS
C 1.87 0.65 -1.43
C -2.40 1.86 0.24
C -1.18 1.45 2.44
H -2.10 1.21 -2.51
C 2.36 -1.46 -1.50
O 1.34 -0.62 -1.24
H 1.41 -1.34 3.50
H -0.11 -1.42 -3.54
C -1.30 1.04 -0.46
H 0.10 -0.20 0.38
H -1.03 -1.08 3.63
N 3.47 -0.89 -1.84
C -0.54 -0.98 2.66
H -2.75 2.63 -0.45
H 2.87 -3.35 -1.68
C -1.89 0.47 -1.74
H -3.25 1.19 0.42
H -2.01 -1.54 -1.17
H 0.07 -2.58 -1.14
C -0.20 2.02 -0.86
N 2.12 -2.78 -1.32
C -1.32 0.05 1.84
H 0.56 0.75 4.51
H -2.66 -1.13 -2.86
C 0.92 -0.59 2.87
H 2.06 1.08 3.64
C 3.17 0.47 -1.79
H -2.37 -0.23 1.88
C -1.91 2.48 1.55
H -0.52 3.06 -0.87
H 1.46 -0.59 1.92
H 0.68 -4.23 -0.94
H 3.90 1.22 -2.03
H 0.78 1.91 1.69
H -1.67 1.42 3.43
C 0.53 -2.16 -4.02
H -0.62 -1.95 2.16
C 0.79 -3.31 -1.51
H 0.22 -2.29 -5.05
C -2.20 -0.81 -1.94
C 0.28 1.82 2.66
C 1.01 0.79 3.51
H 1.57 -1.81 -4.01
C 1.07 1.83 -1.26
H -1.24 3.31 1.33
N -0.89 -0.04 0.45
H 0.34 2.81 3.13
H -2.77 2.91 2.07
S 0.38 -3.76 -3.22
H 1.63 2.73 -1.51

Frequencies (harmonic, cm-1): 14, 22, 43, 50, 67, 78, 91, 103, 123, 141, 146, 179, 193, 212, 227, 238, 254, 285, 305, 308, 324, 345, 362, 379, 391, 406, 436, 482, 494, 514, 527, 546, 583, 590, 612, 629, 646, 673, 689, 697, 720, 739, 750, 761, 763, 774, 815, 839, 851, 863, 883, 911, 911, 926, 943, 949, 969, 981, 983, 988, 993, 1008, 1011, 1024, 1031, 1048, 1056, 1060, 1095, 1097, 1103, 1108, 1127, 1166, 1167, 1172, 1198, 1216, 1247, 1259, 1264, 1268, 1280, 1282, 1295, 1315, 1324, 1329, 1334, 1338, 1355, 1359, 1363, 1371, 1374, 1383, 1390, 1399, 1414, 1418, 1423, 1443, 1455, 1479, 1481, 1490, 1494, 1495, 1496, 1497, 1504, 1506, 1522, 1587, 1661, 1678, 1691, 3003, 3011, 3013, 3018, 3023, 3031, 3035, 3045, 3047, 3066, 3073, 3075, 3077, 3079, 3084, 3095, 3134, 3136, 3137, 3146, 3149, 3151, 3163, 3242, 3266, 3600, 3616
Zero-point energy: 1137.5 kJ/mol
Entropy at 298.15 K (vibrations below 60 cm^-1 counted as 60): 648.0 J/(mol K)
Rotational constants (GHz): 0.370, 0.177, 0.166

## CO/C(C[C@@H]1CO1)=N\COC(C)=O, C8H13NO4

26
C8H13NO4
C -1.14 -1.78 -3.77
O -0.78 -0.31 2.65
H -2.06 -2.35 -3.71
C -1.05 -0.86 -2.59
C 0.90 0.71 0.52
H 0.76 1.72 -2.04
N 0.82 0.18 -0.62
H 2.02 0.59 2.36
H -0.09 1.87 2.73
H -0.92 -1.22 0.73
H -0.12 3.46 1.94
H -0.29 -2.45 -3.75
O -0.09 0.06 -2.77
C 1.51 -0.07 1.65
H 2.25 -0.73 1.21
O 0.42 1.96 0.72
C 0.42 2.53 2.03
H 0.90 -1.44 3.25
H 1.44 2.74 2.37
C 0.49 -0.91 2.40
H -1.15 -2.35 2.17
O -1.73 -0.93 -1.60
H -0.82 1.32 -1.30
H -1.11 -1.21 -4.70
C -0.71 -1.44 1.76
C 0.14 0.92 -1.65

Frequencies (harmonic, cm-1): 36, 60, 62, 69, 89, 112, 128, 147, 176, 211, 245, 297, 316, 342, 387, 459, 478, 519, 596, 613, 673, 754, 772, 850, 862, 864, 930, 982, 1008, 1044, 1072, 1078, 1096, 1106, 1117, 1141, 1171, 1181, 1182, 1198, 1238, 1274, 1295, 1307, 1313, 1374, 1403, 1430, 1447, 1481, 1482, 1486, 1488, 1491, 1513, 1525, 1542, 1740, 1796, 3048, 3065, 3066, 3073, 3122, 3124, 3124, 3131, 3140, 3143, 3171, 3180, 3228
Zero-point energy: 560.2 kJ/mol
Entropy at 298.15 K (vibrations below 60 cm^-1 counted as 60): 501.7 J/(mol K)
Rotational constants (GHz): 1.311, 0.489, 0.408

## CO[C@@H]1CC[C@@H](c2ccc(C)cc2)C1=O, C13H16O2

31
C13H16O2
C -1.04 -1.53 1.71
H 0.71 -2.44 0.74
H -0.71 0.80 5.41
H -0.42 -1.55 -3.46
H -0.24 -1.95 -1.06
C 0.52 0.38 -3.41
H 0.99 -1.81 2.36
H -1.41 -2.30 2.39
C 0.44 0.61 -4.89
C 0.84 -0.25 0.87
C 0.15 -1.02 -1.47
H -2.20 0.29 2.24
H 1.48 2.25 -2.99
H -1.62 -1.58 0.79
H -0.47 1.83 3.98
C 1.21 1.10 -1.20
H 1.85 0.05 1.18
C 0.73 -0.08 -0.63
H 0.32 1.66 -5.12
H 1.65 1.86 -0.57
O -0.78 -0.21 3.67
O -0.12 1.90 1.53
H -2.09 1.23 4.37
C -1.20 -0.14 2.31
C -0.16 0.69 1.55
H -0.40 0.06 -5.33
H 1.35 0.27 -5.39
C -1.02 0.98 4.39
C 0.46 -1.63 1.42
C 1.11 1.32 -2.57
C 0.04 -0.80 -2.84

Frequencies (harmonic, cm-1): 22, 29, 51, 74, 104, 114, 160, 188, 234, 242, 308, 318, 347, 380, 409, 419, 448, 502, 512, 632, 646, 653, 700, 716, 788, 813, 837, 849, 851, 854, 918, 939, 962, 985, 1006, 1016, 1038, 1047, 1065, 1086, 1134, 1140, 1150, 1180, 1191, 1200, 1209, 1216, 1239, 1247, 1257, 1304, 1313, 1333, 1340, 1347, 1360, 1373, 1418, 1440, 1480, 1482, 1497, 1498, 1501, 1510, 1522, 1554, 1621, 1664, 1792, 3014, 3038, 3041, 3059, 3070, 3080, 3090, 3105, 3122, 3127, 3129, 3148, 3170, 3172, 3195, 3197
Zero-point energy: 691.0 kJ/mol
Entropy at 298.15 K (vibrations below 60 cm^-1 counted as 60): 501.1 J/(mol K)
Rotational constants (GHz): 1.612, 0.313, 0.284